# Calculated isomers of C11H17N5S (gas phase, 298.15 K, ±1.1 kJ/mol)

isomer	ΔH relative to the lowest isomer listed (kJ/mol)
CN([C@H]1CC[C@H](N)S1)[C@H]1CCc2nnncc21	0
CN([C@H]1CC[C@@H](N)S1)[C@H]1CCc2nnncc21	1
CN([C@H]1CC[C@H](N)S1)[C@@H]1CCc2nnncc21	4
CN([C@H]1CC[C@@H](N)S1)[C@@H]1CCc2nnncc21	6